Calculated tautomeric equilibria (gas phase, 298.15 K, ±0.3 to 0.7 kcal/mol)

tautomer A,tautomer B,ΔH (A to B) (kcal/mol),ΔG (A to B) (kcal/mol),B at equilibrium (%)
CC(=O)ON=CCO,C=C(O)ON=CCO,23.5,24.3,<1
CC(=O)ON=CCc1ccccc1,C=C(O)ON=CCc1ccccc1,22.4,23.6,<1
CC(=O)ON=CF,C=C(O)ON=CF,23.2,24.0,<1
CC(=O)ON=COc1ccccc1,C=C(O)ON=COc1ccccc1,23.1,23.9,<1
CC(=O)ON=CP(C)C,C=C(O)ON=CP(C)C,22.3,23.4,<1
CC(=O)ON=CS,C=C(O)ONC=S,29.3,28.7,<1
CC(=O)ON=CS,CC(=O)ONC=S,3.6,2.8,<1
CC(=O)ON=CS,C=C(O)ON=CS,22.4,22.5,<1
CC(=O)ON=C[Si](C)(C)C,C=C(O)ON=C[Si](C)(C)C,21.9,22.1,<1
CC(=O)ON=Cc1ccc(C#N)cc1,C=C(O)ON=Cc1ccc(C#N)cc1,22.8,23.8,<1
CC(=O)ON=Cc1ccc(C(F)(F)F)cc1,C=C(O)ON=Cc1ccc(C(F)(F)F)cc1,22.7,23.7,<1
CC(=O)ON=Cc1ccc(C)cc1,C=C(O)ONC=c1ccc(=C)cc1,55.1,56.1,<1
CC(=O)ON=Cc1ccc(C)cc1,C=c1ccc(=CNOC(C)=O)cc1,29.0,29.3,<1
CC(=O)ON=Cc1ccc(C)cc1,C=C(O)ON=Cc1ccc(C)cc1,22.3,22.5,<1
CC(=O)ON=Cc1ccc(F)cc1,C=C(O)ON=Cc1ccc(F)cc1,22.6,23.6,<1
CC(=O)ON=Cc1ccc(N)cc1,CC(=O)ONC=C1C=CC(=N)C=C1,27.3,26.9,<1
CC(=O)ON=Cc1ccc(N)cc1,C=C(O)ON=Cc1ccc(N)cc1,22.2,22.5,<1
CC(=O)ON=Cc1ccc(N)cc1,C=C(O)ONC=C1C=CC(=N)C=C1,53.9,54.1,<1